## Reaction thermochemistry (computed, isolated molecules, 298.15 K, ±0.7 kcal/mol)

reaction: ΔH (kcal/mol)
N#Cc1ccc2cc(Br)oc2c1 + ClCl → N#Cc1ccc2c(Cl)c(Br)oc2c1 + Cl: -25.5
N#Cc1ccc2cc(Br)oc2c1 + Cl → N#Cc1ccc2cc(Cl)oc2c1 + Br: 0.6
N#Cc1ccc2cc(Br)oc2c1 + ClCl → N#Cc1cc(Cl)c2cc(Br)oc2c1 + Cl: -28.2
N#Cc1ccc2cc(Br)oc2c1 + O[N+](=O)[O-] → N#Cc1cc([N+](=O)[O-])c2cc(Br)oc2c1 + O: -27.5
N#Cc1ccc2cc(Br)oc2c1 + O[N+](=O)[O-] → N#Cc1cc2oc(Br)cc2cc1[N+](=O)[O-] + O: -23.1
N#Cc1ccc2cc(Br)oc2c1 + C → C#N + Cc1ccc2cc(Br)oc2c1: 8.6
N#Cc1ccc2cc(Br)oc2c1 + O → NC(=O)c1ccc2cc(Br)oc2c1: -17.9
CN(C)CC(=O)Cl + ClCl → CN(CCl)CC(=O)Cl + Cl: -32.7
CN(C)CC(=O)Cl + ClCl → CN(C)C(Cl)C(=O)Cl + Cl: -28.4
CN(C)CC(=O)Cl + C → CC(=O)Cl + CN(C)C: 2.8
CN(C)CC(=O)Cl + O → CN(C)CC(=O)O + Cl: -9.2
CN(C)CC(=O)Cl + C → CCN(C)C + O=CCl: 10.6
CSC1CCN(C(C)C)CC1 + OO → CC(C)N1CCC(S(C)=O)CC1 + O: -52.5
CSC1CCN(C(C)C)CC1 + ClCl → CSC1CCN(C(C)C)C(Cl)C1 + Cl: -36.9
CSC1CCN(C(C)C)CC1 + C → CC + CCN1CCC(SC)CC1: 3.5
FC(F)(F)OC1CCC2OCSCC21 + OO → O=S1COC2CCC(OC(F)(F)F)C2C1 + O: -48.2
FC(F)(F)OC1CCC2OCSCC21 + ClCl → FC(F)(F)OC1CCC2OCSCC21Cl + Cl: -30.0
FC(F)(F)OC1CCC2OCSCC21 + ClCl → FC(F)(F)OC1C(Cl)CC2OCSCC21 + Cl: -26.3
CSc1csc(C(C)(C)C)n1 + ClCl → CSc1nc(C(C)(C)C)sc1Cl + Cl: -24.9
CSc1csc(C(C)(C)C)n1 + ClCl → CSc1csc(C(C)(C)CCl)n1 + Cl: -28.6
CSc1csc(C(C)(C)C)n1 + O[N+](=O)[O-] → CSc1nc(C(C)(C)C)sc1[N+](=O)[O-] + O: -27.0
CSc1csc(C(C)(C)C)n1 + C → CC + CSc1csc(C(C)C)n1: 5.2
CSc1csc(C(C)(C)C)n1 + ClCl → CC(C)(C)c1nc(SCCl)cs1 + Cl: -27.5
CSc1csc(C(C)(C)C)n1 + OO → CS(=O)c1csc(C(C)(C)C)n1 + O: -50.6
C=CCC=NCC#N + Cl → CC(Cl)CC=NCC#N: -17.8
C=CCC=NCC#N + Cl → N#CCN=CCCCCl: -14.5
C=CCC=NCC#N + [H][H] → CCCC=NCC#N: -30.9
C=CCC=NCC#N + O → N#CCN=CCCCO: -10.4
C=CCC=NCC#N + O → C=CCC=NCC(N)=O: -22.2
C=CCC=NCC#N + ClCl → C=CCC=NC(Cl)C#N + Cl: -25.0
C=CCC=NCC#N + ClCl → C=CC(Cl)C=NCC#N + Cl: -27.9
C=CCC=NCC#N + [H][H] → C=CCCNCC#N: -22.8
CC(=O)Oc1ccccc1O + ClCl → CC(=O)Oc1cccc(Cl)c1O + Cl: -28.1
CC(=O)Oc1ccccc1O + O[N+](=O)[O-] → CC(=O)Oc1c(O)cccc1[N+](=O)[O-] + O: -25.7
CC(=O)Oc1ccccc1O + ClCl → O=C(CCl)Oc1ccccc1O + Cl: -22.2
CC(=O)Oc1ccccc1O + O → CC(=O)O + Oc1ccccc1O: -1.6
CC(=O)Oc1ccccc1O + O[N+](=O)[O-] → CC(=O)Oc1ccc([N+](=O)[O-])cc1O + O: -28.9
CC(=O)Oc1ccccc1O + C → CC + O=COc1ccccc1O: 10.6
CC(=O)Oc1ccccc1O + ClCl → CC(=O)Oc1ccc(Cl)cc1O + Cl: -28.8
CO[SiH2]CCO + ClCl → OCC[SiH2]OCCl + Cl: -32.6
CO[SiH2]CCO → C=C[SiH2]OC + O: 9.8
CO[SiH2]CCO → CO[SiH2]CC=O + [H][H]: 15.2
CO[SiH2]CCO + ClCl → CO[SiH2]C(Cl)CO + Cl: -29.3
CO[SiH2]CCO + C → CCO + CO[SiH2]C: 0.5
CO[SiH2]CCO + C → CC[SiH2]OC + CO: 6.7